## Enthalpies of isomers of C8H9F3, calculated (gas phase, 298.15 K, ±0.9 kJ/mol)

isomer	enthalpy above the lowest of these (kJ/mol)
C=C/C=C/[C@@H]1C[C@@H]1C(F)(F)F	4
C=C/C=C\[C@@H]1C[C@@H]1C(F)(F)F	10
C=C/C=C\[C@@H]1C[C@H]1C(F)(F)F	6
C=C/C=C/[C@@H]1C[C@H]1C(F)(F)F	0